**Geometry, calculated (isolated molecules, Å, at the energy minimum)**

37
C10H21BrN4S
H 2.932 -0.516 -0.122
Br 3.767 -0.066 3.132
N 1.025 0.623 3.709
N 1.092 -1.597 -0.382
C -1.169 0.740 1.142
H 1.432 -1.872 -1.292
C 2.167 -1.025 0.467
H 1.770 1.009 1.156
C -2.205 0.065 0.176
H 1.593 -1.278 3.162
H -3.040 2.735 0.289
C 0.044 -0.622 -0.402
N -2.908 0.973 -0.716
S 0.477 0.917 -1.396
H 1.224 0.479 4.688
H 2.130 -0.356 -2.576
H -2.217 1.427 -1.307
C 1.753 -0.243 2.874
H -0.596 -0.153 -3.977
H 0.001 -1.590 -3.155
C 1.226 0.182 -2.867
H -1.561 0.865 2.148
H -1.716 -0.959 -1.700
C 0.305 -0.696 -3.699
H -2.973 -0.429 0.769
H 0.814 -1.016 -4.609
C -0.005 -0.228 1.067
N -3.627 1.941 0.055
H 1.552 1.046 -3.445
H -4.385 2.280 -0.519
H -0.315 -1.149 1.575
H 2.652 -1.821 1.030
C 1.465 -0.007 1.412
H -0.887 1.727 0.762
H 1.181 1.594 3.477
C -1.412 -0.989 -0.658
H -1.587 -1.993 -0.268
SMILES: CCS[C@]12C[C@H](NN)C[C@@H]1[C@@H]([C@H](N)Br)CN2